Electron affinities of radicals, computed (isolated molecules, 298.15 K, machine-learned potential, ±0.5 kcal/mol):

{"radical": "COC(=O)c1nc(C[NH])co1", "anion": "COC(=O)c1nc(C[NH-])co1", "electron_affinity_kcal_per_mol": 29.5}